**Bonds broken and formed, calculated (gas phase, 298.15 K, bond dissociation enthalpies in kJ/mol, ±2 kJ/mol)**

CC(=O)OCC(O)COC(C)=O + N → CC(=O)OCN + CC(=O)OCCO: ΔH 32.9 kJ/mol
  broken: C-C in CC(=O)OCC(O)COC(C)=O 344.2, N-H in N 448.6
  formed: C-N in CC(=O)OCN 378.1, C-H in CC(=O)OCCO 381.8

NC(=O)C1CCN(N)CC1 + S → NC(=O)C1CCN(S)CC1 + N: ΔH -63.4 kJ/mol
  broken: N-N in NC(=O)C1CCN(N)CC1 269.8, S-H in S 380.5
  formed: N-S in NC(=O)C1CCN(S)CC1 265.1, N-H in N 448.6

COC(=O)c1ccc2c(N)c[nH]c2c1 + O → Nc1c[nH]c2cc(C(=O)O)ccc12 + CO: ΔH 19.7 kJ/mol
  broken: C-O in COC(=O)c1ccc2c(N)c[nH]c2c1 417.4, O-H in O 496.4
  formed: C-O in Nc1c[nH]c2cc(C(=O)O)ccc12 456.0, O-H in CO 438.1